Bonds broken and formed, calculated (isolated molecules, 298.15 K, bond dissociation enthalpies in kJ/mol, machine-learned potential, ±3 kJ/mol)

C=CC(OC(=O)COc1ccccc1)P(C)C + C -> C=CC(C)P(C)C + O=C(O)COc1ccccc1
Broken: C-O in C=CC(OC(=O)COc1ccccc1)P(C)C 311.9, C-H in C 438.0
Formed: C-C in C=CC(C)P(C)C 306.0, O-H in O=C(O)COc1ccccc1 462.2
ΔH = 749.9 - 768.2 = -18.3 kJ/mol